## Electron affinities of radicals (calculated, gas phase, 298.15 K, ±2 kJ/mol)

radical: anion, electron affinity (kJ/mol)
CC(CCC[NH])c1ccccc1: CC(CCC[NH-])c1ccccc1, 97.1
COC1CCC2CCC[N]C21: COC1CCC2CCC[N-]C21, 97.6
C=C(C)[CH]C(=O)ON=Cc1ccc(C)cc1: C=C(C)[CH-]C(=O)ON=Cc1ccc(C)cc1, 191.2
N#C[CH]CC(=O)N=CC(=O)O: N#C[CH-]CC(=O)N=CC(=O)O, 219.8
[O]c1ccc(C(F)(F)F)o1: [O-]c1ccc(C(F)(F)F)o1, 240.6
C#CCN(C)C(=O)[CH]C(F)(F)F: C#CCN(C)C(=O)[CH-]C(F)(F)F, 257.6
N#CC[CH]C(=O)N=CC(=O)O: N#CC[CH-]C(=O)N=CC(=O)O, 324.3
[C]#CCN(C)C(=O)CC(F)(F)F: [C-]#CCN(C)C(=O)CC(F)(F)F, 349.6